**Bonds broken and formed (computed, gas phase, 298.15 K, bond dissociation enthalpies in kcal/mol, ±0.5 kcal/mol)**

NCNC(=O)CO[N+](=O)[O-] + C -> CCO[N+](=O)[O-] + NCNC=O
Broken: C-C in NCNC(=O)CO[N+](=O)[O-] 86.3, C-H in C 104.7
Formed: C-C in CCO[N+](=O)[O-] 91.2, C-H in NCNC=O 94.0
ΔH = 191.0 - 185.2 = 5.8 kcal/mol